## Reaction enthalpies from bond strengths, calculated (isolated molecules, 298.15 K, bond dissociation enthalpies in kJ/mol, machine-learned potential, ±3 kJ/mol)

CC(=O)C1CCC(=O)C(C(C)=O)C1 + OO -> CC(=O)C1CC(O)CCC1=O + CC(=O)O; broken C-C in CC(=O)C1CCC(=O)C(C(C)=O)C1 345.8, O-O in OO 209.5; formed C-O in CC(=O)C1CC(O)CCC1=O 407.5, C-O in CC(=O)O 457.5; ΔH 555.3 - 865.0 = -309.7 kJ/mol